**Isomers, calculated (isolated molecules, 298.15 K)**

C15H24N2O6S (±1.4 kJ/mol):

{"isomer": "COC(=O)Oc1c[nH]nc1CC[C@H](O)[C@@H]1CC[C@H](O)CO[C@H]1SC", "enthalpy_above_the_lowest_of_these_kj_per_mol": 0.0}
{"isomer": "COC(=O)Oc1c[nH]nc1CC[C@H](O)[C@H]1CC[C@@H](O)CO[C@@H]1SC", "enthalpy_above_the_lowest_of_these_kj_per_mol": 8.8}
{"isomer": "COC(=O)Oc1c[nH]nc1CC[C@H](O)[C@H]1CC[C@@H](O)CO[C@H]1SC", "enthalpy_above_the_lowest_of_these_kj_per_mol": 8.9}
{"isomer": "COC(=O)Oc1c[nH]nc1CC[C@H](O)[C@H]1CC[C@H](O)CO[C@H]1SC", "enthalpy_above_the_lowest_of_these_kj_per_mol": 16.9}

C3H8FNS (±1.2 kJ/mol):

{"isomer": "CSC[C@H](N)F", "enthalpy_above_the_lowest_of_these_kj_per_mol": 0.0}
{"isomer": "N[C@H](CF)CS", "enthalpy_above_the_lowest_of_these_kj_per_mol": 30.2}
{"isomer": "NC[C@H](S)CF", "enthalpy_above_the_lowest_of_these_kj_per_mol": 32.5}
{"isomer": "NCC[C@H](F)S", "enthalpy_above_the_lowest_of_these_kj_per_mol": 32.9}
{"isomer": "CSCNCF", "enthalpy_above_the_lowest_of_these_kj_per_mol": 43.8}
{"isomer": "NCSCCF", "enthalpy_above_the_lowest_of_these_kj_per_mol": 45.2}
{"isomer": "NCCSCF", "enthalpy_above_the_lowest_of_these_kj_per_mol": 51.2}

C12H23NS (±1 kJ/mol):

{"isomer": "CC[C@H]1S[C@H]2CC[C@H](CN)CCC[C@H]12", "enthalpy_above_the_lowest_of_these_kj_per_mol": 0.0}
{"isomer": "CC[C@H]1S[C@H]2CC[C@@H](CN)CCC[C@H]12", "enthalpy_above_the_lowest_of_these_kj_per_mol": 5.4}
{"isomer": "CC[C@H]1S[C@H]2CC[C@H](CN)CCC[C@@H]12", "enthalpy_above_the_lowest_of_these_kj_per_mol": 7.2}
{"isomer": "CC[C@H]1S[C@@H]2CC[C@H](CN)CCC[C@H]12", "enthalpy_above_the_lowest_of_these_kj_per_mol": 17.4}

C11H14FN3O2 (±3 kJ/mol):

{"isomer": "CC(=O)NCNC(=O)[C@H](N)c1ccc(F)cc1", "enthalpy_above_the_lowest_of_these_kj_per_mol": 0.0}
{"isomer": "CC[C@H](NC(=O)CF)C(=O)c1cnnc(C)c1", "enthalpy_above_the_lowest_of_these_kj_per_mol": 171.2}